Effects of one substituent (computed, gas phase, 298.15 K, from a machine-learned potential, ±0.6 kcal/mol)

Hydrogenation of the C=N bond with [H][H]:

substituent: molecule | product | reaction enthalpy (kcal/mol)
- difluoromethyl: CP(C)CC(=N)C(F)F | CP(C)CC(N)C(F)F | -24.2
- chloro: CP(C)CC(=N)Cl | CP(C)CC(N)Cl | -21.8
- silyl: CP(C)CC(=N)[SiH3] | CP(C)CC(N)[SiH3] | -21.4
- H: CP(C)CC=N | CP(C)CCN | -21.1
- tert-butyl: CP(C)CC(=N)C(C)(C)C | CP(C)CC(N)C(C)(C)C | -20.4
- 4-chlorophenyl: CP(C)CC(=N)c1ccc(Cl)cc1 | CP(C)CC(N)c1ccc(Cl)cc1 | -20.0
- 4-cyanophenyl: CP(C)CC(=N)c1ccc(C#N)cc1 | CP(C)CC(N)c1ccc(C#N)cc1 | -19.8
- 4-methylphenyl: Cc1ccc(C(=N)CP(C)C)cc1 | Cc1ccc(C(N)CP(C)C)cc1 | -19.5
- amino: CP(C)CC(=N)N | CP(C)CC(N)N | -10.6

Proton affinity:

substituent: molecule | product | proton affinity (kcal/mol)
- cyano: N#CC1CCN(Cc2ccccc2)C(=O)C1 | N#CC1CCN(Cc2ccccc2)C(=[OH+])C1 | 218.0
- trifluoromethyl: O=C1CC(C(F)(F)F)CCN1Cc1ccccc1 | [OH+]=C1CC(C(F)(F)F)CCN1Cc1ccccc1 | 218.7
- bromo: O=C1CC(Br)CCN1Cc1ccccc1 | [OH+]=C1CC(Br)CCN1Cc1ccccc1 | 220.0
- fluoro: O=C1CC(F)CCN1Cc1ccccc1 | [OH+]=C1CC(F)CCN1Cc1ccccc1 | 220.5
- acetoxy: CC(=O)OC1CCN(Cc2ccccc2)C(=O)C1 | CC(=O)OC1CCN(Cc2ccccc2)C(=[OH+])C1 | 221.0
- mercapto: O=C1CC(S)CCN1Cc1ccccc1 | [OH+]=C1CC(S)CCN1Cc1ccccc1 | 221.1
- methylthio: CSC1CCN(Cc2ccccc2)C(=O)C1 | CSC1CCN(Cc2ccccc2)C(=[OH+])C1 | 222.2
- formyl: O=CC1CCN(Cc2ccccc2)C(=O)C1 | O=CC1CCN(Cc2ccccc2)C(=[OH+])C1 | 223.0
- ethynyl: C#CC1CCN(Cc2ccccc2)C(=O)C1 | C#CC1CCN(Cc2ccccc2)C(=[OH+])C1 | 223.0
- amino: NC1CCN(Cc2ccccc2)C(=O)C1 | NC1CCN(Cc2ccccc2)C(=[OH+])C1 | 223.4
- H: O=C1CCCCN1Cc1ccccc1 | [OH+]=C1CCCCN1Cc1ccccc1 | 223.6
- hydroxy: O=C1CC(O)CCN1Cc1ccccc1 | OC1CCN(Cc2ccccc2)C(=[OH+])C1 | 224.1
- methyl: CC1CCN(Cc2ccccc2)C(=O)C1 | CC1CCN(Cc2ccccc2)C(=[OH+])C1 | 224.2
- methoxy: COC1CCN(Cc2ccccc2)C(=O)C1 | COC1CCN(Cc2ccccc2)C(=[OH+])C1 | 224.9
- cyclopropyl: O=C1CC(C2CC2)CCN1Cc1ccccc1 | [OH+]=C1CC(C2CC2)CCN1Cc1ccccc1 | 225.0
- isopropyl: CC(C)C1CCN(Cc2ccccc2)C(=O)C1 | CC(C)C1CCN(Cc2ccccc2)C(=[OH+])C1 | 225.3
- acetyl: CC(=O)C1CCN(Cc2ccccc2)C(=O)C1 | CC(=O)C1CCN(Cc2ccccc2)C(=[OH+])C1 | 225.4
- methoxycarbonyl: COC(=O)C1CCN(Cc2ccccc2)C(=O)C1 | COC(=O)C1CCN(Cc2ccccc2)C(=[OH+])C1 | 225.7
- dimethylamino: CN(C)C1CCN(Cc2ccccc2)C(=O)C1 | CN(C)C1CCN(Cc2ccccc2)C(=[OH+])C1 | 225.9
- aminomethyl: NCC1CCN(Cc2ccccc2)C(=O)C1 | NCC1CCN(Cc2ccccc2)C(=[OH+])C1 | 227.0

- trifluoromethoxy: COC(O)COC(F)(F)F | C[OH+]C(O)COC(F)(F)F | 188.1
- fluoro: COC(O)CF | C[OH+]C(O)CF | 190.0
- difluoromethyl: COC(O)CC(F)F | C[OH+]C(O)CC(F)F | 192.1
- 4-nitrophenyl: COC(O)Cc1ccc([N+](=O)[O-])cc1 | C[OH+]C(O)Cc1ccc([N+](=O)[O-])cc1 | 192.5
- bromo: COC(O)CBr | C[OH+]C(O)CBr | 192.6
- 4-cyanophenyl: COC(O)Cc1ccc(C#N)cc1 | C[OH+]C(O)Cc1ccc(C#N)cc1 | 193.0
- ethynyl: C#CCC(O)OC | C#CCC(O)[OH+]C | 193.7
- methyl: CCC(O)OC | CCC(O)[OH+]C | 195.1
- 4-pyridyl: COC(O)Cc1ccncc1 | C[OH+]C(O)Cc1ccncc1 | 195.3
- vinyl: C=CCC(O)OC | C=CCC(O)[OH+]C | 195.8
- cyclobutyl: COC(O)CC1CCC1 | C[OH+]C(O)CC1CCC1 | 196.4
- 4-chlorophenyl: COC(O)Cc1ccc(Cl)cc1 | C[OH+]C(O)Cc1ccc(Cl)cc1 | 198.1
- fluoromethyl: COC(O)CCF | C[OH+]C(O)CCF | 198.4
- chloromethyl: COC(O)CCCl | C[OH+]C(O)CCCl | 198.7
- methoxy: COCC(O)OC | COCC(O)[OH+]C | 199.4
- dimethylphosphino: COC(O)CP(C)C | C[OH+]C(O)CP(C)C | 202.2
- 4-methylphenyl: COC(O)Cc1ccc(C)cc1 | C[OH+]C(O)Cc1ccc(C)cc1 | 202.8
- hydroxymethyl: COC(O)CCO | C[OH+]C(O)CCO | 205.3
- acetyl: COC(O)CC(C)=O | C[OH+]C(O)CC(C)=O | 206.0
- methoxymethyl: COCCC(O)OC | COCCC(O)[OH+]C | 210.0